## Heats of reaction (computed, isolated molecules, 298.15 K, ±3 kJ/mol)

| reaction | type | reaction enthalpy (kJ/mol) | ΔG (kJ/mol) |
| --- | --- | --- | --- |
| C=CCC(CC=C)=NO + Cl = C=CCC(CCCCl)=NO | addition of hydrogen chloride to the C=C bond | -66 | -18 |
| C#CCC(C)(C)C(C)(C)C + C = C#C + CCC(C)(C)C(C)(C)C | exchange of groups with methane | 39 | 40 |
| CC(C)(C)CC(C=O)CO + C#N = CC(C)(C)CC(CO)C(O)C#N | addition of hydrogen cyanide to the carbonyl group | -54 | -5 |
| O=CC1CCN(C(F)(F)F)C(=O)C1 + C = C=O + CC1CCN(C(F)(F)F)C(=O)C1 | exchange of groups with methane | 34 | 30 |
| CS(=O)(=O)C1CC([N+](=O)[O-])OC1=O + ClCl = CS(=O)(=O)C1CC(Cl)([N+](=O)[O-])OC1=O + Cl | chlorination of a saturated carbon | -97 | -93 |
| Oc1ccc2c(O)c[nH]c2c1 + O[N+](=O)[O-] = O=[N+]([O-])c1cc2c(O)c[nH]c2cc1O + O | nitration of the aromatic ring with nitric acid | -146 | -137 |
| Cc1ccc(C=CCO)cc1 + O[N+](=O)[O-] = Cc1ccc(C=CCO)cc1[N+](=O)[O-] + O | nitration of the aromatic ring with nitric acid | -120 | -110 |
| CS(=O)(=O)C1COC1=O + ClCl = CS(=O)(=O)C1(Cl)COC1=O + Cl | chlorination of a saturated carbon | -100 | -98 |